Bonds broken and formed, computed (isolated molecules, 298.15 K, bond dissociation enthalpies in kJ/mol, ±2 kJ/mol):

C#CCC(N)=O + Cl → C#CCC(=O)Cl + N; broken C-N in C#CCC(N)=O 424, Cl-H in Cl 431; formed C-Cl in C#CCC(=O)Cl 350, N-H in N 449; ΔH 855 - 799 = 56 kJ/mol

CP(C)C[N+](=O)[O-] + N → CP(C)CN + O=[NH+][O-]; broken C-N in CP(C)C[N+](=O)[O-] 240, N-H in N 449; formed C-N in CP(C)CN 331, N-H in O=[NH+][O-] 294; ΔH 689 - 625 = 64 kJ/mol

CC(C)COCCl + OO → OOCCl + CC(C)CO; broken O-C in CC(C)COCCl 364, O-O in OO 210; formed O-O in OOCCl 184, C-O in CC(C)CO 395; ΔH 574 - 579 = -5 kJ/mol

O=CN1CCC(CO)C1 + ClCl → O=CN1CCC(Cl)(CO)C1 + Cl; broken C-H in O=CN1CCC(CO)C1 411, Cl-Cl in ClCl 242; formed C-Cl in O=CN1CCC(Cl)(CO)C1 360, H-Cl in Cl 431; ΔH 653 - 791 = -138 kJ/mol